Reaction energies, calculated (isolated molecules, 298.15 K, machine-learned potential, ±3 kJ/mol):

| reaction | heat of reaction (kJ/mol) | ΔG (kJ/mol) |
| --- | --- | --- |
| CCC1CCCCC1OC + C (methane) = CC (ethane) + COC1CCCCC1C | 8.1 | 3.4 |
| CCC1CCCCC1OC + ClCl (chlorine) = CCC1CCCC(Cl)C1OC + Cl (hydrogen chloride) | -128.6 | -125.4 |
| CCC1CCCCC1OC + ClCl (chlorine) = CCC1CCCCC1(Cl)OC + Cl (hydrogen chloride) | -148.7 | -144.1 |